Deprotonation enthalpies, calculated (isolated molecules, 298.15 K, from a machine-learned potential, ±0.6 kcal/mol)

CC(=O)OC1CC(C(F)(F)F)CO1

| ion formed | atom | deprotonation enthalpy (kcal/mol) |
| --- | --- | --- |
| [CH2-]C(=O)OC1CC(C(F)(F)F)CO1 | C | 362.3 |

NC1CCCCC1Sc1ccccc1

| ion formed | atom | deprotonation enthalpy (kcal/mol) |
| --- | --- | --- |
| [NH-]C1CCCCC1Sc1ccccc1 | N | 387.5 |

Nc1cc(Cc2ccccc2)nc([N+](=O)[O-])c1

| ion formed | atom | deprotonation enthalpy (kcal/mol) |
| --- | --- | --- |
| [NH-]c1cc(Cc2ccccc2)nc([N+](=O)[O-])c1 | N | 342.6 |